Effects of one substituent (computed, isolated molecules, 298.15 K, ±0.02 eV):

**Bond dissociation enthalpy**

substituent      molecule                product                         bond dissociation enthalpy (eV)
carbamoyl        Cc1cc(C(N)=O)[nH]n1     Cc1[c]c(C(N)=O)[nH]n1 + [H]     5.186
cyclopropyl      Cc1cc(C2CC2)[nH]n1      Cc1[c]c(C2CC2)[nH]n1 + [H]      5.194
aminomethyl      Cc1cc(CN)[nH]n1         Cc1[c]c(CN)[nH]n1 + [H]         5.205
benzyl           Cc1cc(Cc2ccccc2)[nH]n1  Cc1[c]c(Cc2ccccc2)[nH]n1 + [H]  5.205
acetyl           CC(=O)c1cc(C)n[nH]1     CC(=O)c1[c]c(C)n[nH]1 + [H]     5.206
hydroxymethyl    Cc1cc(CO)[nH]n1         Cc1[c]c(CO)[nH]n1 + [H]         5.210
methylthio       CSc1cc(C)n[nH]1         CSc1[c]c(C)n[nH]1 + [H]         5.215
amino            Cc1cc(N)[nH]n1          Cc1[c]c(N)[nH]n1 + [H]          5.217
methoxy          COc1cc(C)n[nH]1         COc1[c]c(C)n[nH]1 + [H]         5.226
hydroxy          Cc1cc(O)[nH]n1          Cc1[c]c(O)[nH]n1 + [H]          5.229
mercapto         Cc1cc(S)[nH]n1          Cc1[c]c(S)[nH]n1 + [H]          5.236
methoxycarbonyl  COC(=O)c1cc(C)n[nH]1    COC(=O)c1[c]c(C)n[nH]1 + [H]    5.238

substituent     molecule                product                         bond dissociation enthalpy (eV)
amino           NCc1cccc(F)c1           NCc1cc[c]c(F)c1 + [H]           5.002
benzyl          Fc1cccc(CCc2ccccc2)c1   Fc1[c]ccc(CCc2ccccc2)c1 + [H]   5.002
2-hydroxyethyl  OCCCc1cccc(F)c1         OCCCc1cc[c]c(F)c1 + [H]         5.003
ethyl           CCCc1cccc(F)c1          CCCc1cc[c]c(F)c1 + [H]          5.005
hydroxy         OCc1cccc(F)c1           OCc1cc[c]c(F)c1 + [H]           5.006
phenyl          Fc1cccc(Cc2ccccc2)c1    Fc1[c]ccc(Cc2ccccc2)c1 + [H]    5.006
H               Cc1cccc(F)c1            Cc1cc[c]c(F)c1 + [H]            5.007
propargyl       C#CCCc1cccc(F)c1        C#CCCc1cc[c]c(F)c1 + [H]        5.008
hydroxymethyl   OCCc1cccc(F)c1          OCCc1cc[c]c(F)c1 + [H]          5.010
chloromethyl    Fc1cccc(CCCl)c1         Fc1[c]ccc(CCCl)c1 + [H]         5.011
carbamoyl       NC(=O)Cc1cccc(F)c1      NC(=O)Cc1cc[c]c(F)c1 + [H]      5.012
methylsulfonyl  CS(=O)(=O)Cc1cccc(F)c1  CS(=O)(=O)Cc1cc[c]c(F)c1 + [H]  5.014
fluoro          FCc1cccc(F)c1           FCc1cc[c]c(F)c1 + [H]           5.014

**Deprotonation enthalpy**

substituent      molecule              product                  deprotonation enthalpy (eV)
nitro            O=[N+]([O-])CC(O)CCO  O=[N+]([O-])CC([O-])CCO  15.072
cyano            N#CCC(O)CCO           N#CCC([O-])CCO           15.136
bromo            OCCC(O)CBr            [O-]C(CBr)CCO            15.165
hydroxymethyl    OCCC(O)CCO            [O-]C(CCO)CCO            15.203
nitrosooxy       O=NOCC(O)CCO          O=NOCC([O-])CCO          15.232
methylsulfonyl   CS(=O)(=O)CC(O)CCO    CS(=O)(=O)CC([O-])CCO    15.254
formyl           O=CCC(O)CCO           O=CCC([O-])CCO           15.258
diazomethyl      [N-]=[N+]=CCC(O)CCO   [N-]=[N+]=CCC([O-])CCO   15.260
acetyl           CC(=O)CC(O)CCO        CC(=O)CC([O-])CCO        15.261
azido            [N-]=[N+]=NCC(O)CCO   [N-]=[N+]=NCC([O-])CCO   15.265
trifluoromethyl  OCCC(O)CC(F)(F)F      [O-]C(CCO)CC(F)(F)F      15.275
acetamido        CC(=O)NCC(O)CCO       CC(=O)NCC([O-])CCO       15.360
methylperoxy     COOCC(O)CCO           COOCC([O-])CCO           15.366
mercapto         OCCC(O)CS             [O-]C(CS)CCO             15.368
phenyl           OCCC(O)Cc1ccccc1      [O-]C(CCO)Cc1ccccc1      15.368
chloro           OCCC(O)CCl            [O-]C(CCl)CCO            15.376
acetoxy          CC(=O)OCC(O)CCO       CC(=O)OCC([O-])CCO       15.385
carbamoyl        NC(=O)CC(O)CCO        NC(=O)CC([O-])CCO        15.406
tert-butyl       CC(C)(C)CC(O)CCO      CC(C)(C)CC([O-])CCO      15.407
vinyl            C=CCC(O)CCO           C=CCC([O-])CCO           15.426
methoxycarbonyl  COC(=O)CC(O)CCO       COC(=O)CC([O-])CCO       15.456
fluoro           OCCC(O)CF             [O-]C(CF)CCO             15.460
benzyl           OCCC(O)CCc1ccccc1     [O-]C(CCO)CCc1ccccc1     15.467
ethynyl          C#CCC(O)CCO           C#CCC([O-])CCO           15.474
hydroxy          OCCC(O)CO             [O-]C(CO)CCO             15.476
methylthio       CSCC(O)CCO            CSCC([O-])CCO            15.490
ethyl            CCCC(O)CCO            CCCC([O-])CCO            15.500
cyclopropyl      OCCC(O)CC1CC1         [O-]C(CCO)CC1CC1         15.505
methyl           CCC(O)CCO             CCC([O-])CCO             15.516
methoxy          COCC(O)CCO            COCC([O-])CCO            15.561
amino            NCC(O)CCO             NCC([O-])CCO             15.577
isopropyl        CC(C)CC(O)CCO         CC(C)CC([O-])CCO         15.593
H                CC(O)CCO              CC([O-])CCO              15.594
aminomethyl      NCCC(O)CCO            NCCC([O-])CCO            15.597
dimethylamino    CN(C)CC(O)CCO         CN(C)CC([O-])CCO         15.677